## Bond lengths and angles (calculated, isolated molecules, atoms numbered as in the SMILES, hydrogens last)

### NS(=O)(=O)[C@H]1[C@H](NC(=O)c2nnn[nH]2)CCCN1/C=N\O

bond: length (Å)
- N1-S2: 1.643
- S2=O3: 1.431
- S2=O4: 1.428
- S2-C5: 1.819
- C5-C6: 1.528
- C6-N7: 1.457
- N7-C8: 1.338
- C8=O9: 1.223
- C8-C10: 1.485
- C10:N11: 1.313
- N11:N12: 1.359
- N12:N13: 1.293
- N13:N14: 1.338
- C6-C15: 1.531
- C15-C16: 1.525
- C16-C17: 1.521
- C17-N18: 1.462
- N18-C19: 1.383
- C19=N20: 1.280
- N20-O21: 1.415
- N18-C5: 1.432
- N14:C10: 1.335

angle: value (degrees)
- N1-S2-O3: 106.8
- N1-S2-O4: 109.4
- N1-S2-C5: 101.1
- O3-S2-O4: 121.2
- O3-S2-C5: 110.9
- O4-S2-C5: 105.6
- S2-C5-C6: 113.3
- S2-C5-N18: 111.4
- C6-C5-N18: 110.5
- C5-C6-N7: 105.0
- C5-C6-C15: 112.6
- N7-C6-C15: 112.0
- C6-N7-C8: 121.4
- N7-C8-O9: 126.1

### NS(=O)(=O)[C@H]1[C@@H](NC(=O)c2nnn[nH]2)CCCN1/C=N/O

bond: length (Å)
- N1-S2: 1.627
- S2=O3: 1.426
- S2=O4: 1.432
- S2-C5: 1.827
- C5-C6: 1.547
- C6-N7: 1.445
- N7-C8: 1.346
- C8=O9: 1.220
- C8-C10: 1.480
- C10:N11: 1.313
- N11:N12: 1.358
- N12:N13: 1.294
- N13:N14: 1.338
- C6-C15: 1.522
- C15-C16: 1.522
- C16-C17: 1.518
- C17-N18: 1.459
- N18-C19: 1.369
- C19=N20: 1.281
- N20-O21: 1.416
- N18-C5: 1.435
- N14:C10: 1.335

angle: value (degrees)
- N1-S2-O3: 107.6
- N1-S2-O4: 106.2
- N1-S2-C5: 106.2
- O3-S2-O4: 121.4
- O3-S2-C5: 106.4
- O4-S2-C5: 108.2
- S2-C5-C6: 111.7
- S2-C5-N18: 113.3
- C6-C5-N18: 110.2
- C5-C6-N7: 112.1
- C5-C6-C15: 113.5
- N7-C6-C15: 109.8
- C6-N7-C8: 120.6
- N7-C8-O9: 125.2